**Proton affinities, computed (isolated molecules, 298.15 K, machine-learned potential, ±2 kJ/mol)**

C#Cc1ccc(OC)o1

ion formed: atom | proton affinity (kJ/mol)
- C#Cc1ccc([OH+]C)o1: O | 740

C=C(C)c1ccc(-c2ccc(N)cc2)o1

- C=C(C)c1ccc(-c2ccc([NH3+])cc2)o1: N | 889